Geometry and vibrations, calculated (isolated molecules, Å, at the energy minimum)

O=[N+]([O-])c1ccc([C@@H](O)Cl)cc1, C7H6ClNO3

Harmonic vibrations (cm^-1): 23, 53, 64, 159, 172, 266, 289, 343, 363, 414, 416, 493, 513, 542, 636, 673, 687, 722, 782, 816, 851, 875, 883, 986, 1001, 1035, 1112, 1131, 1137, 1196, 1220, 1233, 1295, 1333, 1349, 1387, 1436, 1462, 1538, 1589, 1654, 1660, 3087, 3188, 3220, 3237, 3238, 3832
Zero-point energy: 79.5 kcal/mol
Entropy at 298.15 K (vibrations below 60 cm^-1 counted as 60): 431.9 J/(mol K)
Rotational constants (GHz): 2.245, 0.375, 0.352

18
O=[N+]([O-])c1ccc([C@@H](O)Cl)cc1
O 3.55 -1.44 1.12
N 3.19 -0.53 0.39
O 3.94 0.20 -0.23
C 1.75 -0.31 0.24
C 1.31 0.73 -0.57
C -0.05 0.94 -0.71
C -0.95 0.11 -0.05
C -2.43 0.30 -0.22
O -2.71 1.62 -0.51
Cl -3.02 -0.79 -1.55
C -0.49 -0.92 0.76
C 0.87 -1.14 0.91
H 2.04 1.35 -1.08
H -0.42 1.74 -1.33
H -2.97 -0.06 0.66
H -3.65 1.71 -0.65
H -1.20 -1.56 1.28
H 1.25 -1.93 1.54

C=CO[C@@H](C=C)CC#N, C7H9NO

Harmonic vibrations (cm^-1): 58, 86, 127, 144, 180, 232, 270, 357, 371, 413, 488, 583, 617, 676, 710, 835, 847, 946, 959, 965, 995, 1004, 1023, 1048, 1082, 1145, 1219, 1239, 1305, 1324, 1361, 1366, 1401, 1451, 1456, 1482, 1677, 1702, 2297, 3033, 3075, 3128, 3162, 3173, 3180, 3211, 3260, 3273
Zero-point energy: 91.4 kcal/mol
Entropy at 298.15 K (vibrations below 60 cm^-1 counted as 60): 402.6 J/(mol K)
Rotational constants (GHz): 1.924, 1.318, 0.842

18
C=CO[C@@H](C=C)CC#N
C -2.30 -1.16 0.45
C -1.47 -0.66 1.37
O -0.31 0.03 1.17
C 0.09 0.27 -0.16
C 1.03 1.43 -0.19
C 1.39 2.14 0.88
C 0.75 -1.00 -0.71
C 1.05 -0.86 -2.14
N 1.26 -0.72 -3.27
H -2.16 -1.07 -0.61
H -3.18 -1.67 0.80
H -1.65 -0.78 2.42
H -0.79 0.51 -0.77
H 1.43 1.67 -1.16
H 2.08 2.96 0.79
H 1.00 1.91 1.86
H 1.68 -1.18 -0.17
H 0.10 -1.85 -0.57

CS(=O)(=O)c1ccc(C#N)cn1, C7H6N2O2S

Harmonic vibrations (cm^-1): 41, 64, 118, 163, 192, 201, 260, 286, 313, 370, 402, 464, 501, 513, 547, 566, 597, 647, 755, 782, 822, 872, 960, 976, 981, 1005, 1043, 1132, 1155, 1197, 1228, 1272, 1314, 1351, 1383, 1400, 1454, 1465, 1498, 1600, 1632, 2286, 3066, 3171, 3190, 3197, 3211, 3228
Zero-point energy: 78.4 kcal/mol
Entropy at 298.15 K (vibrations below 60 cm^-1 counted as 60): 432.4 J/(mol K)
Rotational constants (GHz): 2.586, 0.435, 0.404

18
CS(=O)(=O)c1ccc(C#N)cn1
C 2.63 -0.77 1.12
S 1.91 0.79 0.76
O 1.66 1.49 1.99
O 2.66 1.41 -0.28
C 0.31 0.36 0.10
C -0.80 1.08 0.50
C -2.02 0.77 -0.09
C -2.05 -0.25 -1.03
C -3.28 -0.62 -1.67
N -4.27 -0.93 -2.19
C -0.87 -0.93 -1.35
N 0.30 -0.63 -0.80
H 2.69 -1.35 0.20
H 3.62 -0.55 1.51
H 2.03 -1.28 1.87
H -0.70 1.85 1.25
H -2.92 1.30 0.17
H -0.88 -1.73 -2.07